# Electron affinities of radicals, calculated (gas phase, 298.15 K, ±2 kJ/mol)

radical	anion	electron affinity (kJ/mol)
[C]#CC1CC1N(C)C	[C-]#CC1CC1N(C)C	271
[C]#CCC1CC1B(O)O	[C-]#CCC1CC1B(O)O	338
C#CCC1CC1B([O])O	C#CCC1CC1B([O-])O	309